Calculated deprotonation enthalpies (isolated molecules, 298.15 K, from a machine-learned potential, ±2 kJ/mol)

**SC1CC(c2ccccc2)CO1**

{"ion_formed": "[S-]C1CC(c2ccccc2)CO1", "atom": "S", "deprotonation_enthalpy_kj_per_mol": 1442.6}

**SC1COC(C2CC2)C1**

{"ion_formed": "[S-]C1COC(C2CC2)C1", "atom": "S", "deprotonation_enthalpy_kj_per_mol": 1450.9}

**SC1COC(Cl)C1**

{"ion_formed": "[S-]C1COC(Cl)C1", "atom": "S", "deprotonation_enthalpy_kj_per_mol": 1428.6}

**SC1COC(S)C1**

{"ion_formed": "[S-]C1COC(S)C1", "atom": "S", "deprotonation_enthalpy_kj_per_mol": 1428.0}
{"ion_formed": "[S-]C1CC(S)CO1", "atom": "S", "deprotonation_enthalpy_kj_per_mol": 1428.9}

**[N-]=[N+]=NC(=O)C1CC(C=O)CO1**

{"ion_formed": "[N-]=[N+]=NC(=O)C1C[C-](C=O)CO1", "atom": "C", "deprotonation_enthalpy_kj_per_mol": 1473.5}
{"ion_formed": "[N-]=[N+]=NC(=O)[C-]1CC(C=O)CO1", "atom": "C", "deprotonation_enthalpy_kj_per_mol": 1476.5}

**[N-]=[N+]=NC(=O)C1CC(Cl)CO1**

{"ion_formed": "[N-]=[N+]=NC(=O)[C-]1CC(Cl)CO1", "atom": "C", "deprotonation_enthalpy_kj_per_mol": 1480.5}